# Computed reaction energies (gas phase, 298.15 K, from a machine-learned potential, ±3 kJ/mol)

| reaction | heat of reaction (kJ/mol) |
| --- | --- |
| Cc1ncnc(Cl)n1 + chlorine, ClCl -> ClCc1ncnc(Cl)n1 + hydrogen chloride, Cl | -98.0 |
| Cc1ncnc(Cl)n1 + chlorine, ClCl -> Cc1nc(Cl)nc(Cl)n1 + hydrogen chloride, Cl | -123.5 |
| C=Cc1ccnc(C2CC2)c1 + water, O -> OCCc1ccnc(C2CC2)c1 | -32.1 |
| C=Cc1ccnc(C2CC2)c1 + hydrogen chloride, Cl -> ClCCc1ccnc(C2CC2)c1 | -53.8 |